## Bond lengths and angles (computed, gas phase, atoms numbered as in the SMILES, hydrogens last)

### O=C(O)c1ccc2ccc(Br)cc2n1

bond	length (Å)
O1=C2	1.201
C2-O3	1.333
C2-C4	1.506
C4:C5	1.410
C5:C6	1.368
C6:C7	1.414
C7:C8	1.415
C8:C9	1.370
C9:C10	1.413
C10-Br11	1.885
C10:C12	1.368
C12:C13	1.415
C13:N14	1.360
N14:C4	1.315
C13:C7	1.417

angle	value (degrees)
O1-C2-O3	123.3
O1-C2-C4	122.7
O3-C2-C4	113.9
C2-C4-C5	119.6
C2-C4-N14	115.8
C5-C4-N14	124.6
C4-C5-C6	118.0
C5-C6-C7	119.5
C6-C7-C8	122.9
C6-C7-C13	118.1
C8-C7-C13	119.0
C7-C8-C9	120.7
C8-C9-C10	119.4
C9-C10-Br11	118.3

### CC(=O)NCNC(=O)[C@H](N)OC(F)(F)F

bond	length (Å)
C1-C2	1.506
C2=O3	1.220
C2-N4	1.364
N4-C5	1.442
C5-N6	1.444
N6-C7	1.350
C7=O8	1.215
C7-C9	1.536
C9-N10	1.424
C9-O11	1.443
O11-C12	1.335
C12-F13	1.336
C12-F14	1.318
C12-F15	1.348

angle	value (degrees)
C1-C2-O3	122.5
C1-C2-N4	116.1
O3-C2-N4	121.4
C2-N4-C5	118.9
N4-C5-N6	113.3
C5-N6-C7	119.0
N6-C7-O8	123.7
N6-C7-C9	114.1
O8-C7-C9	122.1
C7-C9-N10	111.9
C7-C9-O11	105.4
N10-C9-O11	114.0
C9-O11-C12	115.3
O11-C12-F13	112.8

### COC(=O)/C(CCC(C)=O)=N/O

bond	length (Å)
C1-O2	1.432
O2-C3	1.330
C3=O4	1.206
C3-C5	1.496
C5-C6	1.498
C6-C7	1.526
C7-C8	1.512
C8-C9	1.506
C8=O10	1.212
C5=N11	1.279
N11-O12	1.401

angle	value (degrees)
C1-O2-C3	113.9
O2-C3-O4	124.6
O2-C3-C5	113.3
O4-C3-C5	122.1
C3-C5-C6	118.1
C3-C5-N11	116.1
C6-C5-N11	125.7
C5-C6-C7	112.6
C6-C7-C8	113.4
C7-C8-C9	116.4
C7-C8-O10	121.7
C9-C8-O10	121.9
C5-N11-O12	110.9

### O=C1N[C@H](Oc2ccccc2)[C@@H]1C(F)F

bond	length (Å)
O1=C2	1.196
C2-N3	1.375
N3-C4	1.453
C4-O5	1.399
O5-C6	1.371
C6:C7	1.393
C7:C8	1.385
C8:C9	1.394
C9:C10	1.386
C10:C11	1.395
C4-C12	1.545
C12-C13	1.504
C13-F14	1.359
C13-F15	1.354
C12-C2	1.546
C11:C6	1.391

angle	value (degrees)
O1-C2-N3	133.1
O1-C2-C12	136.1
N3-C2-C12	90.8
C2-N3-C4	95.7
N3-C4-O5	115.0
N3-C4-C12	88.0
O5-C4-C12	111.3
C4-O5-C6	117.0
O5-C6-C7	115.4
O5-C6-C11	124.1
C7-C6-C11	120.4
C6-C7-C8	119.7
C7-C8-C9	120.5
C8-C9-C10	119.4